## Vibrations, computed (gas phase, harmonic)

### CP(C)CC(O)(O)CCO, C6H15O3P

Harmonic vibrations (cm^-1): 58, 68, 96, 112, 186, 195, 210, 223, 242, 261, 280, 288, 298, 380, 431, 442, 454, 521, 627, 643, 690, 730, 748, 797, 810, 841, 878, 903, 932, 955, 972, 999, 1042, 1085, 1096, 1174, 1194, 1243, 1263, 1279, 1315, 1328, 1331, 1356, 1391, 1437, 1455, 1466, 1468, 1470, 1477, 1484, 1496, 1525, 3024, 3027, 3034, 3035, 3060, 3094, 3097, 3111, 3112, 3115, 3127, 3152, 3717, 3755, 3864
Zero-point energy: 134.3 kcal/mol
Entropy at 298.15 K (vibrations below 60 cm^-1 counted as 60): 464.9 J/(mol K)
Rotational constants (GHz): 2.570, 0.558, 0.519

### CP(C)CC(O)(O)CCl, C5H12ClO2P

Harmonic vibrations (cm^-1): 66, 67, 104, 130, 188, 203, 210, 226, 250, 284, 300, 362, 407, 428, 449, 566, 632, 689, 724, 737, 796, 812, 832, 843, 903, 908, 936, 973, 1033, 1064, 1151, 1192, 1241, 1294, 1306, 1318, 1333, 1362, 1424, 1459, 1467, 1470, 1476, 1478, 1484, 3026, 3030, 3038, 3100, 3105, 3114, 3115, 3129, 3150, 3176, 3748, 3774
Zero-point energy: 107.3 kcal/mol
Entropy at 298.15 K (vibrations below 60 cm^-1 counted as 60): 446.8 J/(mol K)
Rotational constants (GHz): 2.865, 0.529, 0.504

### CP(C)CC(O)(O)S(C)(=O)=O, C5H13O4PS

Harmonic vibrations (cm^-1): 47, 58, 93, 102, 176, 188, 195, 214, 220, 230, 252, 285, 299, 310, 330, 377, 410, 419, 481, 518, 552, 583, 683, 725, 735, 754, 794, 809, 843, 905, 922, 939, 975, 975, 989, 1070, 1160, 1180, 1237, 1262, 1320, 1333, 1335, 1352, 1371, 1425, 1455, 1461, 1463, 1467, 1470, 1478, 1483, 3029, 3033, 3055, 3068, 3118, 3119, 3119, 3131, 3150, 3168, 3200, 3706, 3720
Zero-point energy: 119.1 kcal/mol
Entropy at 298.15 K (vibrations below 60 cm^-1 counted as 60): 489.0 J/(mol K)
Rotational constants (GHz): 1.649, 0.483, 0.461

### CP(C)CC(O)(O)[N+](=O)[O-], C4H10NO4P

Harmonic vibrations (cm^-1): 49, 64, 90, 119, 191, 202, 222, 227, 264, 289, 301, 353, 386, 409, 445, 490, 589, 687, 727, 737, 747, 775, 814, 844, 861, 908, 931, 944, 976, 1090, 1181, 1239, 1292, 1321, 1335, 1337, 1401, 1438, 1467, 1469, 1478, 1479, 1483, 1628, 3030, 3033, 3064, 3120, 3120, 3133, 3137, 3147, 3717, 3756
Zero-point energy: 96.5 kcal/mol
Entropy at 298.15 K (vibrations below 60 cm^-1 counted as 60): 450.2 J/(mol K)
Rotational constants (GHz): 2.234, 0.668, 0.605

### CP(C)CC(O)O, C4H11O2P

Harmonic vibrations (cm^-1): 69, 110, 157, 189, 215, 228, 244, 288, 355, 395, 456, 564, 610, 700, 730, 742, 804, 840, 901, 923, 932, 973, 1039, 1104, 1187, 1216, 1311, 1317, 1328, 1334, 1418, 1443, 1467, 1470, 1478, 1479, 1484, 3026, 3029, 3041, 3060, 3104, 3114, 3114, 3130, 3150, 3740, 3830
Zero-point energy: 95.5 kcal/mol
Entropy at 298.15 K (vibrations below 60 cm^-1 counted as 60): 394.0 J/(mol K)
Rotational constants (GHz): 3.513, 1.407, 1.183

### CS(=O)(=O)C(O)(O)Cc1ccc([N+](=O)[O-])cc1, C9H11NO6S

Harmonic vibrations (cm^-1): 29, 40, 55, 65, 94, 128, 165, 179, 218, 220, 269, 282, 296, 306, 318, 348, 366, 392, 421, 436, 482, 502, 528, 536, 564, 600, 641, 644, 678, 712, 768, 785, 833, 857, 871, 885, 899, 973, 976, 989, 1001, 1021, 1037, 1096, 1121, 1134, 1144, 1173, 1202, 1235, 1249, 1300, 1338, 1346, 1348, 1354, 1382, 1386, 1447, 1451, 1460, 1463, 1477, 1537, 1586, 1650, 1654, 3067, 3068, 3136, 3170, 3198, 3202, 3205, 3235, 3235, 3666, 3808
Zero-point energy: 130.0 kcal/mol
Entropy at 298.15 K (vibrations below 60 cm^-1 counted as 60): 537.0 J/(mol K)
Rotational constants (GHz): 0.993, 0.227, 0.214